Calculated bond dissociation enthalpy by substituent (isolated molecules, 298.15 K, machine-learned potential, ±0.6 kcal/mol)

substituent: molecule; product; bond dissociation enthalpy (kcal/mol)
acetyl: CC(=O)c1cccc2ccc(S(C)(=O)=O)cc12; CC(=O)c1[c]ccc2ccc(S(C)(=O)=O)cc12 + [H]; 111.4
cyano: CS(=O)(=O)c1ccc2cccc(C#N)c2c1; CS(=O)(=O)c1ccc2cc[c]c(C#N)c2c1 + [H]; 114.8
dimethylamino: CN(C)c1cccc2ccc(S(C)(=O)=O)cc12; CN(C)c1[c]ccc2ccc(S(C)(=O)=O)cc12 + [H]; 112.6
methylthio: CSc1cccc2ccc(S(C)(=O)=O)cc12; CSc1[c]ccc2ccc(S(C)(=O)=O)cc12 + [H]; 113.5
H: CS(=O)(=O)c1ccc2ccccc2c1; CS(=O)(=O)c1ccc2cc[c]cc2c1 + [H]; 113.0
acetoxy: CC(=O)Oc1cccc2ccc(S(C)(=O)=O)cc12; CC(=O)Oc1[c]ccc2ccc(S(C)(=O)=O)cc12 + [H]; 114.2
formyl: CS(=O)(=O)c1ccc2cccc(C=O)c2c1; CS(=O)(=O)c1ccc2cc[c]c(C=O)c2c1 + [H]; 113.5
methylsulfonyl: CS(=O)(=O)c1ccc2cccc(S(C)(=O)=O)c2c1; CS(=O)(=O)c1ccc2cc[c]c(S(C)(=O)=O)c2c1 + [H]; 115.1
methyl: Cc1cccc2ccc(S(C)(=O)=O)cc12; Cc1[c]ccc2ccc(S(C)(=O)=O)cc12 + [H]; 112.9
carboxy: CS(=O)(=O)c1ccc2cccc(C(=O)O)c2c1; CS(=O)(=O)c1ccc2cc[c]c(C(=O)O)c2c1 + [H]; 113.6
ethynyl: C#Cc1cccc2ccc(S(C)(=O)=O)cc12; C#Cc1[c]ccc2ccc(S(C)(=O)=O)cc12 + [H]; 114.3
mercapto: CS(=O)(=O)c1ccc2cccc(S)c2c1; CS(=O)(=O)c1ccc2cc[c]c(S)c2c1 + [H]; 112.9
bromo: CS(=O)(=O)c1ccc2cccc(Br)c2c1; CS(=O)(=O)c1ccc2cc[c]c(Br)c2c1 + [H]; 114.1
acetamido: CC(=O)Nc1cccc2ccc(S(C)(=O)=O)cc12; CC(=O)Nc1[c]ccc2ccc(S(C)(=O)=O)cc12 + [H]; 113.2
hydroxy: CS(=O)(=O)c1ccc2cccc(O)c2c1; CS(=O)(=O)c1ccc2cc[c]c(O)c2c1 + [H]; 113.9
methoxy: COc1cccc2ccc(S(C)(=O)=O)cc12; COc1[c]ccc2ccc(S(C)(=O)=O)cc12 + [H]; 113.1
tert-butyl: CC(C)(C)c1cccc2ccc(S(C)(=O)=O)cc12; CC(C)(C)c1[c]ccc2ccc(S(C)(=O)=O)cc12 + [H]; 110.2
amino: CS(=O)(=O)c1ccc2cccc(N)c2c1; CS(=O)(=O)c1ccc2cc[c]c(N)c2c1 + [H]; 113.7
cyclopropyl: CS(=O)(=O)c1ccc2cccc(C3CC3)c2c1; CS(=O)(=O)c1ccc2cc[c]c(C3CC3)c2c1 + [H]; 112.8
chloro: CS(=O)(=O)c1ccc2cccc(Cl)c2c1; CS(=O)(=O)c1ccc2cc[c]c(Cl)c2c1 + [H]; 114.7
nitro: CS(=O)(=O)c1ccc2cccc([N+](=O)[O-])c2c1; CS(=O)(=O)c1ccc2cc[c]c([N+](=O)[O-])c2c1 + [H]; 115.5
vinyl: C=Cc1cccc2ccc(S(C)(=O)=O)cc12; C=Cc1[c]ccc2ccc(S(C)(=O)=O)cc12 + [H]; 113.0
ethyl: CCc1cccc2ccc(S(C)(=O)=O)cc12; CCc1[c]ccc2ccc(S(C)(=O)=O)cc12 + [H]; 112.8
hydroxymethyl: CS(=O)(=O)c1ccc2cccc(CO)c2c1; CS(=O)(=O)c1ccc2cc[c]c(CO)c2c1 + [H]; 112.9
trifluoromethyl: CS(=O)(=O)c1ccc2cccc(C(F)(F)F)c2c1; CS(=O)(=O)c1ccc2cc[c]c(C(F)(F)F)c2c1 + [H]; 114.2
fluoro: CS(=O)(=O)c1ccc2cccc(F)c2c1; CS(=O)(=O)c1ccc2cc[c]c(F)c2c1 + [H]; 115.8
aminomethyl: CS(=O)(=O)c1ccc2cccc(CN)c2c1; CS(=O)(=O)c1ccc2cc[c]c(CN)c2c1 + [H]; 112.8
methoxycarbonyl: COC(=O)c1cccc2ccc(S(C)(=O)=O)cc12; COC(=O)c1[c]ccc2ccc(S(C)(=O)=O)cc12 + [H]; 113.5
isopropyl: CC(C)c1cccc2ccc(S(C)(=O)=O)cc12; CC(C)c1[c]ccc2ccc(S(C)(=O)=O)cc12 + [H]; 111.8
carbamoyl: CS(=O)(=O)c1ccc2cccc(C(N)=O)c2c1; CS(=O)(=O)c1ccc2cc[c]c(C(N)=O)c2c1 + [H]; 112.0

trifluoromethyl: CS(=O)(=O)c1cc(C(F)(F)F)n[nH]1; CS(=O)(=O)c1[c]c(C(F)(F)F)n[nH]1 + [H]; 123.1
acetoxy: CC(=O)Oc1cc(S(C)(=O)=O)[nH]n1; CC(=O)Oc1[c]c(S(C)(=O)=O)[nH]n1 + [H]; 122.2
methylsulfonyl: CS(=O)(=O)c1cc(S(C)(=O)=O)[nH]n1; CS(=O)(=O)c1[c]c(S(C)(=O)=O)[nH]n1 + [H]; 123.9
dimethylamino: CN(C)c1cc(S(C)(=O)=O)[nH]n1; CN(C)c1[c]c(S(C)(=O)=O)[nH]n1 + [H]; 121.1
tert-butyl: CC(C)(C)c1cc(S(C)(=O)=O)[nH]n1; CC(C)(C)c1[c]c(S(C)(=O)=O)[nH]n1 + [H]; 121.1
methoxy: COc1cc(S(C)(=O)=O)[nH]n1; COc1[c]c(S(C)(=O)=O)[nH]n1 + [H]; 122.9
amino: CS(=O)(=O)c1cc(N)n[nH]1; CS(=O)(=O)c1[c]c(N)n[nH]1 + [H]; 121.8
bromo: CS(=O)(=O)c1cc(Br)n[nH]1; CS(=O)(=O)c1[c]c(Br)n[nH]1 + [H]; 123.0
nitro: CS(=O)(=O)c1cc([N+](=O)[O-])n[nH]1; CS(=O)(=O)c1[c]c([N+](=O)[O-])n[nH]1 + [H]; 124.1
2-thienyl: CS(=O)(=O)c1cc(-c2cccs2)n[nH]1; CS(=O)(=O)c1[c]c(-c2cccs2)n[nH]1 + [H]; 121.6
H: CS(=O)(=O)c1ccn[nH]1; CS(=O)(=O)c1[c]cn[nH]1 + [H]; 121.7
4-methoxyphenyl: COc1ccc(-c2cc(S(C)(=O)=O)[nH]n2)cc1; COc1ccc(-c2[c]c(S(C)(=O)=O)[nH]n2)cc1 + [H]; 121.0
ethynyl: C#Cc1cc(S(C)(=O)=O)[nH]n1; C#Cc1[c]c(S(C)(=O)=O)[nH]n1 + [H]; 122.5
carboxy: CS(=O)(=O)c1cc(C(=O)O)n[nH]1; CS(=O)(=O)c1[c]c(C(=O)O)n[nH]1 + [H]; 123.3
cyclopropyl: CS(=O)(=O)c1cc(C2CC2)n[nH]1; CS(=O)(=O)c1[c]c(C2CC2)n[nH]1 + [H]; 121.4
isopropenyl: C=C(C)c1cc(S(C)(=O)=O)[nH]n1; C=C(C)c1[c]c(S(C)(=O)=O)[nH]n1 + [H]; 121.2
cyano: CS(=O)(=O)c1cc(C#N)n[nH]1; CS(=O)(=O)c1[c]c(C#N)n[nH]1 + [H]; 123.1

H: COCc1cccc(C)c1; COCc1c[c]cc(C)c1 + [H]; 112.4
acetyl: COCc1cccc(CC(C)=O)c1; COCc1c[c]cc(CC(C)=O)c1 + [H]; 112.5
carboxymethyl: COCc1cccc(CCC(=O)O)c1; COCc1c[c]cc(CCC(=O)O)c1 + [H]; 112.5
chloro: COCc1cccc(CCl)c1; COCc1c[c]cc(CCl)c1 + [H]; 112.8
4-fluorophenyl: COCc1cccc(Cc2ccc(F)cc2)c1; COCc1c[c]cc(Cc2ccc(F)cc2)c1 + [H]; 112.5
hydroxymethyl: COCc1cccc(CCO)c1; COCc1c[c]cc(CCO)c1 + [H]; 112.6
dihydroxyboryl: COCc1cccc(CB(O)O)c1; COCc1c[c]cc(CB(O)O)c1 + [H]; 112.4
trimethylsilyl: COCc1cccc(C[Si](C)(C)C)c1; COCc1c[c]cc(C[Si](C)(C)C)c1 + [H]; 112.4
cyclopropyl: COCc1cccc(CC2CC2)c1; COCc1c[c]cc(CC2CC2)c1 + [H]; 112.4